## Calculated tautomers (isolated molecules, 298.15 K, from a machine-learned potential, ±2 kJ/mol)

tautomer A,tautomer B,ΔH (A to B) (kJ/mol),ΔG (A to B) (kJ/mol),B at equilibrium (%)
CC(=O)OC1CC(=O)N(C(C)=O)C1,CC(=O)OC1C=C(O)N(C(C)=O)C1,68,69,<1
CC(=O)OC1CC(=O)N(C(C)=O)C1,C=C(O)OC1CC(=O)N(C(=C)O)C1,181,186,<1
CC(=O)OC1CC(=O)N(C(C)=O)C1,C=C(O)OC1CC(=O)N(C(C)=O)C1,110,113,<1
CC(=O)OC1CC(=O)N(C(C)=O)C1,C=C(O)OC1C=C(O)N(C(C)=O)C1,177,181,<1
CC(=O)NC(C)(C)CCN,CC(O)=NC(C)(C)CCN,62,67,<1
CC(=O)NC(C)(C)CCN,C=C(O)NC(C)(C)CCN,109,115,<1
CC(=O)NCNC(=O)NC[N+](=O)[O-],C=C(O)NCNC(=O)NC=[N+]([O-])O,166,170,<1
CC(=O)NCNC(=O)NC[N+](=O)[O-],C=C(O)NCNC(O)=NC[N+](=O)[O-],166,172,<1
CC(=O)NCNC(=O)NC[N+](=O)[O-],CC(=O)NCN=C(O)NC=[N+]([O-])O,94,96,<1
CC(=O)NCNC(=O)NC[N+](=O)[O-],CC(O)=NCNC(=O)NC[N+](=O)[O-],54,58,<1
N#CCC(=O)NCC(N)=O,N#CC=C(O)NC=C(N)O,157,157,<1
N#CCC(=O)NCC(N)=O,N#CCC(=O)NC=C(N)O,81,84,<1
N#CCC(=O)NCC(N)=O,N#CC=C(O)NCC(N)=O,62,64,<1
N#CCC(=O)NCC(N)=O,N#CCC(O)=NC=C(N)O,134,134,<1